Calculated reaction energies (isolated molecules, 298.15 K, from a machine-learned potential, ±4 kJ/mol)

reaction                                                                                                                                 heat of reaction (kJ/mol)  Gibbs energy of reaction (kJ/mol)  log10 K
CC1(C(=O)OCC(=O)C2CCCC2)CC(S)SC([N+](=O)[O-])C1 + hydrogen ([H][H]) -> CC1(C(=O)OCC(O)C2CCCC2)CC(S)SC([N+](=O)[O-])C1                    -50.5                      -16.0                              2.8
CC1(C(=O)OCC(=O)C2CCCC2)CC(S)SC([N+](=O)[O-])C1 + methylamine (CN) -> CN=C(COC(=O)C1(C)CC(S)SC([N+](=O)[O-])C1)C1CCCC1 + water (O)       26.1                       27.9                               -4.9
CC1(C(=O)OCC(=O)C2CCCC2)CC(S)SC([N+](=O)[O-])C1 + methane (C) -> CCOC(=O)C1(C)CC(S)SC([N+](=O)[O-])C1 + formylcyclopentane (O=CC1CCCC1)  59.9                       40.4                               -7.1
CC1(C(=O)OCC(=O)C2CCCC2)CC(S)SC([N+](=O)[O-])C1 + hydroxylamine (NO) -> CC1(C(=O)OCC(=NO)C2CCCC2)CC(S)SC([N+](=O)[O-])C1 + water (O)     -25.5                      -19.3                              3.4
CSCC(=O)Nc1cccc(C2CC2)c1 + nitric acid (O[N+](=O)[O-]) -> CSCC(=O)Nc1cc(C2CC2)ccc1[N+](=O)[O-] + water (O)                               -126.6                     -118.4                             20.7
CSCC(=O)Nc1cccc(C2CC2)c1 + chlorine (ClCl) -> CSCC(=O)Nc1cccc(C2CC2)c1Cl + hydrogen chloride (Cl)                                        -121.5                     -118.2                             20.7
CSCC(=O)Nc1cccc(C2CC2)c1 + chlorine (ClCl) -> CSCC(=O)Nc1cccc(C2CC2Cl)c1 + hydrogen chloride (Cl)                                        -115.8                     -113.0                             19.8
CSCC(=O)Nc1cccc(C2CC2)c1 + methane (C) -> CCSC + O=CNc1cccc(C2CC2)c1                                                                     43.9                       32.2                               -5.6